Conformers, calculated (isolated molecules, atoms numbered as in the SMILES, hydrogens last, ±0.004 eV):

c1cc(CN[C@H]2CC[C@H]3SC[C@@H]4CCCC[C@H]4[C@H]3C2)cnn1:

conformer: shape, ΔE (eV)
1: C2-C3-C4-N5 -34°; C3-C4-N5-C6 -176°; C4-N5-C6-C7 175°, 0.000
2: C2-C3-C4-N5 -140°; C3-C4-N5-C6 86°; C4-N5-C6-C7 168°, 0.022
3: C2-C3-C4-N5 -37°; C3-C4-N5-C6 173°; C4-N5-C6-C7 63°, 0.025
4: C2-C3-C4-N5 -26°; C3-C4-N5-C6 174°; C4-N5-C6-C7 62°, 0.026
5: C2-C3-C4-N5 -60°; C3-C4-N5-C6 -51°; C4-N5-C6-C7 172°, 0.037

c1cc(CN[C@H]2CC[C@H]3SC[C@@H]4CCCC[C@H]4[C@@H]3C2)cnn1:

1: C2-C3-C4-N5 -136°; C3-C4-N5-C6 85°; C4-N5-C6-C7 168°, 0.000
2: C2-C3-C4-N5 -37°; C3-C4-N5-C6 -175°; C4-N5-C6-C7 173°, 0.005
3: C2-C3-C4-N5 -138°; C3-C4-N5-C6 73°; C4-N5-C6-C7 68°, 0.010
4: C2-C3-C4-N5 133°; C3-C4-N5-C6 -176°; C4-N5-C6-C7 173°, 0.019
5: C2-C3-C4-N5 -30°; C3-C4-N5-C6 170°; C4-N5-C6-C7 63°, 0.019

CC(C)C1=CCC[C@H]1P(C)C:

1: C1-C2-C4-C5 -11°; C7-C8-P9-C10 -61°, 0.000
2: C1-C2-C4-C5 -5°; C7-C8-P9-C10 -77°, 0.051
3: C1-C2-C4-C5 -90°; C7-C8-P9-C10 46°, 0.058
4: C1-C2-C4-C5 125°; C7-C8-P9-C10 -164°, 0.071

NC[C@H](CC(N)=O)C(F)F:

1: H11-N1-C2-C3 -77°; N1-C2-C3-C4 72°; C2-C3-C4-C5 -68°; C3-C4-C5-N6 -89°; C4-C5-N6-H18 6°; hydrogen bond N1-H···O7 2.15 Å, 0.000
2: H11-N1-C2-C3 170°; N1-C2-C3-C4 -65°; C2-C3-C4-C5 166°; C3-C4-C5-N6 178°; C4-C5-N6-H18 175°, 0.010
3: H11-N1-C2-C3 -75°; N1-C2-C3-C4 -58°; C2-C3-C4-C5 -59°; C3-C4-C5-N6 161°; C4-C5-N6-H18 180°, 0.024
4: H11-N1-C2-C3 -155°; N1-C2-C3-C4 65°; C2-C3-C4-C5 71°; C3-C4-C5-N6 -164°; C4-C5-N6-H18 -176°, 0.031
5: H11-N1-C2-C3 -168°; N1-C2-C3-C4 52°; C2-C3-C4-C5 -97°; C3-C4-C5-N6 91°; C4-C5-N6-H18 -170°; hydrogen bond N6-H···N1 2.17 Å, 0.053

C[Si](C)(CCCO)ON[C@H]1C[C@@H](CCO)c2sc(F)nc21:

1: C1-Si2-C4-C5 45°; Si2-C4-C5-C6 50°; C4-C5-C6-O7 53°; C5-C6-O7-H34 -80°; C1-Si2-O8-N9 58°; hydrogen bond O7-H···O8 2.00 Å, 0.000
2: C1-Si2-C4-C5 68°; Si2-C4-C5-C6 165°; C4-C5-C6-O7 -62°; C5-C6-O7-H34 -63°; C1-Si2-O8-N9 65°, 0.045
3: C1-Si2-C4-C5 173°; Si2-C4-C5-C6 59°; C4-C5-C6-O7 56°; C5-C6-O7-H34 168°; C1-Si2-O8-N9 64°; hydrogen bond N9-H···O7 2.09 Å, 0.050
4: C1-Si2-C4-C5 166°; Si2-C4-C5-C6 82°; C4-C5-C6-O7 -68°; C5-C6-O7-H34 133°; C1-Si2-O8-N9 -139°; hydrogen bond O7-H···N20 1.95 Å; hydrogen bond N9-H···O7 2.00 Å, 0.052
5: C1-Si2-C4-C5 55°; Si2-C4-C5-C6 177°; C4-C5-C6-O7 -178°; C5-C6-O7-H34 -64°; C1-Si2-O8-N9 58°, 0.092

C1C[C@H]2NCS[C@@H]2CO1:

1: N4 on C3 equatorial; S6 on C7 equatorial, 0.000
2: N4 on C3 equatorial; S6 on C7 equatorial, 0.134
3: differs in other angles, 0.224